Calculated geometry (gas phase, Å, at the energy minimum)

37
C16H15N3O2S
H 0.970 0.749 -3.593
H -1.429 0.369 -3.695
H 0.805 -3.767 2.065
C 0.743 -1.726 1.414
C -1.597 -0.699 -1.845
H -0.638 -1.229 -3.664
O -1.408 -1.738 -1.256
C 1.374 -0.481 1.419
C -4.316 2.024 -0.436
C 3.147 -1.424 2.765
C -0.843 -0.323 -3.095
C 0.729 0.660 0.666
C 1.309 -2.810 2.075
C 1.098 0.622 -0.790
O 0.269 1.355 -1.690
H -3.885 1.194 1.520
C 1.010 2.049 1.228
C 2.582 -0.341 2.099
H 3.091 0.612 2.111
H 1.408 -1.516 -1.614
H 2.069 2.292 1.157
H -0.198 -1.843 0.891
C -3.679 1.159 0.458
H 0.459 2.799 0.662
C 1.381 -0.448 -1.766
S 2.830 0.573 -1.366
H 2.953 -3.501 3.273
H -0.351 0.488 0.692
H 4.084 -1.300 3.289
H 0.709 2.105 2.273
N -4.067 1.990 -1.737
C 0.476 0.332 -2.719
H -5.041 2.755 -0.109
N -2.807 0.268 0.030
N -3.163 1.112 -2.174
C -2.587 0.302 -1.292
C 2.514 -2.661 2.754

Structure: C[C@H](c1ccccc1)[C@]12O[C@H](CC(=O)c3nccnn3)[C@H]1S2